Bond lengths and angles, calculated (gas phase, atoms numbered as in the SMILES, hydrogens last)

O=C(OCCO)[C@@H](O)C(F)(F)F:

bond: length (Å)
- O1=C2: 1.204
- C2-O3: 1.324
- O3-C4: 1.447
- C4-C5: 1.505
- C5-O6: 1.412
- C2-C7: 1.524
- C7-O8: 1.389
- C7-C9: 1.530
- C9-F10: 1.336
- C9-F11: 1.335
- C9-F12: 1.327

angle: value (degrees)
- O1-C2-O3: 125.6
- O1-C2-C7: 121.3
- O3-C2-C7: 113.1
- C2-O3-C4: 115.4
- O3-C4-C5: 106.2
- C4-C5-O6: 112.1
- C2-C7-O8: 109.7
- C2-C7-C9: 110.5
- O8-C7-C9: 109.7
- C7-C9-F10: 111.3
- C7-C9-F11: 111.2
- C7-C9-F12: 110.5
- F10-C9-F11: 107.8
- F10-C9-F12: 107.8

Cc1cocc1Cl:

bond: length (Å)
- C1-C2: 1.489
- C2:C3: 1.356
- C3:O4: 1.362
- O4:C5: 1.356
- C5:C6: 1.354
- C6-Cl7: 1.711
- C6:C2: 1.434

angle: value (degrees)
- C1-C2-C3: 128.9
- C1-C2-C6: 126.8
- C3-C2-C6: 104.3
- C2-C3-O4: 111.6
- C3-O4-C5: 106.8
- O4-C5-C6: 109.5
- C5-C6-Cl7: 126.7
- C5-C6-C2: 107.8
- Cl7-C6-C2: 125.5

C#C[C@@H]1C[C@@H](C=O)[C@@H](OC)[C@](CCO)(CC(=O)OC)[C@@H](C(=O)O)O1:

bond: length (Å)
- C1#C2: 1.205
- C2-C3: 1.469
- C3-C4: 1.526
- C4-C5: 1.517
- C5-C6: 1.513
- C6=O7: 1.205
- C5-C8: 1.539
- C8-O9: 1.412
- O9-C10: 1.413
- C8-C11: 1.542
- C11-C12: 1.548
- C12-C13: 1.514
- C13-O14: 1.437
- C11-C15: 1.548
- C15-C16: 1.504
- C16=O17: 1.207
- C16-O18: 1.345
- O18-C19: 1.434
- C11-C20: 1.565
- C20-C21: 1.536
- C21=O22: 1.199
- C21-O23: 1.338
- C20-O24: 1.411
- O24-C3: 1.438

angle: value (degrees)
- C1-C2-C3: 178.0
- C2-C3-C4: 110.1
- C2-C3-O24: 103.9
- C4-C3-O24: 116.0
- C3-C4-C5: 112.4
- C4-C5-C6: 113.5
- C4-C5-C8: 112.6
- C6-C5-C8: 110.7
- C5-C6-O7: 125.5
- C5-C8-O9: 112.7
- C5-C8-C11: 115.1
- O9-C8-C11: 105.5
- C8-O9-C10: 114.9
- C8-C11-C12: 105.9